Distorted molecules, calculated forces (eV/Å, ±0.009) and positions (Å). Atoms in the order of the SMILES, hydrogens last

## Fc1ccc(C=C=CC2CCC2)cc1

Energy above the relaxed shape: 9.531 eV

Forces:
F1 -1.087 -1.972 0.611
C2 -3.822 13.678 -0.850
C3 -0.216 -10.217 1.091
C4 1.529 -5.875 1.536
C5 -0.444 8.457 -1.939
C6 1.409 1.300 0.103
C7 4.735 -6.721 -0.293
C8 -1.352 4.248 3.124
C9 1.418 -6.586 -6.383
C10 -8.604 5.750 9.544
C11 8.122 -7.305 -1.939
C12 -5.233 4.980 -1.579
C13 2.852 0.626 0.362
C14 -2.958 -7.931 1.508
H15 3.088 0.431 -1.003
H16 -1.411 2.854 -0.575
H17 -3.183 1.066 0.657
H18 -0.770 0.869 -0.640
H19 -0.315 0.827 0.128
H20 0.184 -1.329 -0.385
H21 1.023 1.498 -0.928
H22 -0.013 1.062 -0.942
H23 -0.203 0.377 -1.039
H24 1.935 -2.786 0.549
H25 1.670 0.936 0.490
H26 1.179 0.001 -0.849
H27 0.467 1.763 -0.358

Positions:
F1 1.191 5.328 -0.049
C2 0.546 3.958 0.329
C3 1.400 3.089 0.264
C4 0.695 1.835 0.530
C5 -0.644 1.487 0.955
C6 -1.373 0.294 1.221
C7 -0.764 -0.797 1.391
C8 0.009 -1.934 1.260
C9 -0.032 -2.638 0.069
C10 -0.551 -2.286 -1.488
C11 0.354 -2.697 -2.315
C12 1.427 -3.025 -0.775
C13 -1.472 2.818 0.961
C14 -0.763 4.196 0.657
H15 2.310 3.001 -0.144
H16 1.378 0.797 0.596
H17 -2.262 0.239 1.709
H18 0.618 -2.400 2.081
H19 -0.348 -3.703 0.244
H20 -1.636 -2.426 -1.593
H21 -0.746 -1.253 -1.253
H22 1.053 -2.240 -2.952
H23 0.258 -3.776 -2.494
H24 2.080 -3.786 -0.784
H25 1.781 -2.048 -0.939
H26 -2.506 2.833 1.416
H27 -1.489 4.917 0.902

## Cl/C=C\C1CCC1

Energy above the relaxed shape: 7.523 eV

Forces:
Cl1 -0.561 -0.773 1.684
C2 7.991 4.649 -5.999
C3 -5.940 2.204 -10.096
C4 -13.984 -6.814 11.900
C5 0.470 0.107 4.290
C6 3.175 1.892 -8.683
C7 0.652 -5.189 -6.240
H8 3.759 -2.019 8.602
H9 -5.582 -3.625 3.410
H10 13.370 8.808 -7.516
H11 -0.328 2.089 -1.188
H12 -0.014 0.460 3.073
H13 0.896 -0.227 0.977
H14 -1.842 -1.701 0.800
H15 -0.230 -2.088 2.987
H16 -1.832 2.227 2.002

Positions:
Cl1 3.255 0.799 0.766
C2 1.923 -0.068 1.922
C3 0.874 -0.116 1.371
C4 0.477 0.193 -0.190
C5 -0.917 0.953 -0.369
C6 -1.434 -0.055 -1.250
C7 -0.252 -0.893 -0.749
H8 2.275 -0.239 2.746
H9 0.252 -0.661 1.828
H10 1.112 0.655 -0.491
H11 -0.842 1.985 -0.376
H12 -1.632 0.711 0.363
H13 -2.488 -0.260 -1.536
H14 -0.908 0.443 -2.241
H15 -0.800 -1.530 -0.177
H16 0.366 -1.685 -1.553

## CC(=O)C[C@H]1C(=O)NC(=O)[C@@H]1CC#N

Energy above the relaxed shape: 1.992 eV

Forces:
C1 -1.851 -0.027 -0.683
C2 1.680 -0.542 -0.344
O3 -0.063 0.133 0.452
C4 -4.034 -0.590 5.023
C5 0.464 0.646 -2.603
C6 0.256 1.716 -2.637
O7 -0.080 -0.462 0.325
N8 0.963 -4.660 5.374
C9 -0.231 4.020 -10.065
O10 0.052 -1.191 4.352
C11 -0.555 -1.543 4.246
C12 2.056 0.364 -1.023
C13 -0.433 -0.099 -1.094
N14 0.112 0.040 0.464
H15 0.339 0.436 0.036
H16 -0.023 -0.290 -0.584
H17 1.379 0.249 0.558
H18 0.268 0.492 -0.618
H19 0.535 -0.324 -0.836
H20 0.669 0.354 -0.498
H21 -0.450 0.679 -1.146
H22 0.375 0.221 0.143
H23 -1.960 0.767 0.643
H24 0.531 -0.392 0.516

Positions:
C1 -1.981 -1.540 2.248
C2 -1.350 -0.990 0.976
O3 -1.960 -0.816 -0.058
C4 0.236 -0.798 0.996
C5 0.793 -0.314 -0.212
C6 0.473 -1.288 -1.335
O7 0.505 -2.475 -1.367
N8 0.232 -0.436 -2.558
C9 0.094 0.809 -2.159
O10 -0.055 1.639 -3.164
C11 0.324 1.084 -0.804
C12 1.255 2.216 -0.498
C13 1.405 2.451 0.954
N14 1.460 2.586 2.097
H15 -1.741 -2.610 2.354
H16 -1.740 -0.988 3.173
H17 -3.103 -1.543 2.040
H18 0.585 -1.776 1.384
H19 0.318 -0.115 1.886
H20 1.859 -0.361 -0.053
H21 0.056 -0.989 -3.362
H22 -0.688 1.258 -0.400
H23 2.321 1.931 -0.908
H24 0.879 3.111 -1.040

## N#CC/C=C\C1CCC1

Energy above the relaxed shape: 1.396 eV

Forces:
N1 7.052 -1.386 0.428
C2 -7.347 1.213 -0.568
C3 -0.172 4.737 -2.733
C4 0.424 -3.145 4.979
C5 -1.694 -0.319 -0.764
C6 0.942 0.502 -1.211
C7 1.357 2.201 -4.437
C8 -1.780 -0.872 -0.140
C9 2.925 -1.202 0.274
H10 -0.760 -1.040 0.571
H11 0.203 -1.897 -1.008
H12 1.060 1.228 -0.910
H13 -0.056 -0.284 0.601
H14 -0.133 0.189 0.533
H15 -0.994 0.547 1.535
H16 0.858 -2.590 3.008
H17 0.115 0.200 0.456
H18 -0.018 -0.023 -0.399
H19 -0.260 -0.012 0.135
H20 -1.722 1.954 -0.351

Positions:
N1 -4.374 -0.471 -1.592
C2 -3.164 -0.730 -1.530
C3 -1.764 -1.165 -1.502
C4 -1.323 -1.429 -0.203
C5 -0.323 -0.906 0.537
C6 0.468 0.254 0.204
C7 1.975 0.093 0.339
C8 2.127 1.582 0.791
C9 0.555 1.447 1.160
H10 -1.175 -0.280 -1.947
H11 -1.641 -1.887 -2.236
H12 -1.914 -2.269 0.326
H13 -0.133 -1.333 1.495
H14 0.286 0.570 -0.839
H15 2.547 -0.206 -0.632
H16 2.292 -0.550 1.031
H17 2.256 2.193 -0.107
H18 2.796 1.832 1.618
H19 0.504 1.115 2.192
H20 -0.003 2.286 0.991

## CC(=O)C[C@H](C)OC(=O)CF

Energy above the relaxed shape: 0.414 eV

Forces:
C1 -2.290 0.161 -0.632
C2 -0.220 -3.057 -0.546
O3 0.458 2.113 0.583
C4 0.513 1.803 0.033
C5 0.115 2.155 0.968
C6 -0.631 -1.193 0.275
O7 -1.058 -0.428 -0.491
C8 -0.857 0.271 2.432
O9 0.384 -0.515 -1.525
C10 -0.543 1.601 0.844
F11 0.121 -0.854 -1.339
H12 0.438 -1.030 0.609
H13 1.534 0.985 -0.109
H14 0.127 0.135 0.189
H15 0.223 -1.160 -0.972
H16 -0.293 0.014 0.404
H17 0.293 -1.081 -0.722
H18 0.507 0.237 0.154
H19 0.075 0.280 -0.246
H20 0.206 -0.084 -0.014
H21 0.560 -0.126 0.242
H22 0.339 -0.228 -0.138

Positions:
C1 2.168 -0.305 2.426
C2 1.495 -0.609 1.117
O3 1.159 -1.776 0.830
C4 1.315 0.484 0.127
C5 0.310 0.192 -0.969
C6 0.231 1.326 -2.011
O7 -0.915 0.131 -0.237
C8 -1.853 -0.625 -0.822
O9 -1.786 -1.200 -1.853
C10 -3.108 -0.786 0.043
F11 -3.099 0.040 1.215
H12 2.362 -1.209 2.924
H13 3.009 0.287 2.269
H14 1.437 0.266 3.000
H15 1.067 1.447 0.699
H16 2.296 0.651 -0.365
H17 0.489 -0.756 -1.386
H18 -0.575 1.063 -2.719
H19 1.185 1.363 -2.520
H20 -0.021 2.274 -1.533
H21 -3.993 -0.486 -0.550
H22 -3.258 -1.800 0.389

## C=CCC(=O)C[C@H](O)CN

Energy above the relaxed shape: 3.614 eV

Forces:
C1 7.801 1.335 2.093
C2 2.219 -0.213 -0.631
C3 -7.595 -1.115 2.194
C4 -7.153 5.240 -4.698
O5 10.848 -6.963 -0.151
C6 0.689 4.527 -1.986
C7 -1.015 0.730 3.265
O8 -1.573 -1.744 -1.754
C9 2.318 1.846 -4.656
N10 -1.543 1.789 1.781
H11 -7.082 -1.130 -1.769
H12 -0.633 -0.323 0.193
H13 -1.111 -0.163 0.223
H14 3.565 0.095 0.756
H15 0.200 2.349 0.706
H16 -2.026 -1.676 2.302
H17 0.802 -1.485 -0.677
H18 0.093 -0.389 0.263
H19 0.473 1.431 1.021
H20 -1.090 -1.472 1.797
H21 0.883 -0.506 1.270
H22 0.018 0.122 -0.982
H23 0.913 -2.284 -0.560

Positions:
C1 -0.540 -0.993 3.557
C2 0.264 -0.077 3.028
C3 0.047 0.814 1.872
C4 0.818 0.694 0.734
O5 1.753 0.126 0.576
C6 0.316 1.374 -0.580
C7 -0.369 0.487 -1.643
O8 -1.383 -0.094 -0.812
C9 0.462 -0.616 -2.116
N10 -0.264 -1.514 -2.985
H11 -1.444 -1.144 3.345
H12 -0.014 -1.570 4.306
H13 1.350 -0.066 3.307
H14 -1.207 0.707 1.507
H15 0.002 1.805 2.162
H16 1.235 1.957 -1.241
H17 -0.384 2.260 -0.302
H18 -0.774 1.124 -2.452
H19 -1.702 -0.896 -1.339
H20 1.298 -0.037 -2.789
H21 0.873 -1.190 -1.349
H22 -0.541 -1.139 -3.852
H23 0.123 -2.389 -2.990